Calculated positions (Å) and forces (eV/Å, ±0.009), one bond to hydrogen stretched or pressed. Atoms in the order of the SMILES, hydrogens last

molecule,bond,relaxed length (Å),length (Å),"force on H, away from its neighbour (eV/Å)",energy above the relaxed shape (eV)
O/C=C(\O)CC1CC1,O4–H11,0.960,1.153,-5.133,0.615

O/C=C(\O)CC1CC1:

atom x y z Fx Fy Fz
O1 0.327 0.340 -3.679 0.027 -0.001 -0.031
C2 -0.454 0.267 -2.565 -0.003 -0.012 0.003
C3 0.018 0.411 -1.326 0.204 -0.055 0.237
O4 1.370 0.679 -1.196 1.576 -1.630 4.303
C5 -0.790 0.340 -0.076 -0.031 -0.009 -0.015
C6 -0.237 -0.668 0.906 -0.078 -0.016 -0.047
C7 -0.557 -0.530 2.361 -0.024 0.024 -0.014
C8 0.838 -0.239 1.879 0.075 0.000 0.021
H9 1.231 0.486 -3.378 -0.012 -0.011 0.006
H10 -1.498 0.102 -2.770 -0.013 0.012 -0.002
H11 1.713 0.276 -0.172 -1.750 1.689 -4.527
H12 -0.807 1.320 0.411 -0.004 0.012 0.009
H13 -1.819 0.089 -0.337 -0.013 -0.011 0.011
H14 -0.156 -1.678 0.526 0.006 0.008 0.002
H15 -1.166 0.313 2.656 0.019 -0.014 -0.011
H16 -0.713 -1.429 2.936 0.012 -0.001 -0.001
H17 1.615 -0.944 2.132 0.013 -0.011 0.021
H18 1.145 0.797 1.863 -0.006 0.025 0.038